**Conformers (computed, gas phase, atoms numbered as in the SMILES, hydrogens last, ±0.4 kJ/mol)**

CC(=O)C[C@@H]1C(=O)OC[C@H]1CN:

{"conformer": "1", "shape": "C1-C2-C4-C5 -177°; C2-C4-C5-C6 -159°; C9-C10-C11-N12 66°; C10-C11-N12-H24 -158°; hydrogen bond N12-H···O3 2.25 Å", "energy_above_the_lowest_kj_per_mol": 0.00}
{"conformer": "2", "shape": "C1-C2-C4-C5 -106°; C2-C4-C5-C6 71°; C9-C10-C11-N12 175°; C10-C11-N12-H24 169°", "energy_above_the_lowest_kj_per_mol": 9.57}
{"conformer": "3", "shape": "C1-C2-C4-C5 -108°; C2-C4-C5-C6 64°; C9-C10-C11-N12 -59°; C10-C11-N12-H24 174°", "energy_above_the_lowest_kj_per_mol": 11.95}
{"conformer": "4", "shape": "C1-C2-C4-C5 85°; C2-C4-C5-C6 -176°; C9-C10-C11-N12 177°; C10-C11-N12-H24 68°", "energy_above_the_lowest_kj_per_mol": 13.03}
{"conformer": "5", "shape": "C1-C2-C4-C5 -171°; C2-C4-C5-C6 -165°; C9-C10-C11-N12 -167°; C10-C11-N12-H24 -166°; hydrogen bond N12-H···O3 2.24 Å", "energy_above_the_lowest_kj_per_mol": 13.98}

C=C[C@@H](CN)C[C@@H](C=C)CC(C)=O:

{"conformer": "1", "shape": "C1-C2-C3-C4 121°; C2-C3-C4-N5 -178°; C3-C4-N5-H20 -59°; C2-C3-C6-C7 -75°; C3-C6-C7-C8 70°; hydrogen bond N5-H···O13 2.28 Å", "energy_above_the_lowest_kj_per_mol": 0.00}
{"conformer": "2", "shape": "C1-C2-C3-C4 -15°; C2-C3-C4-N5 -170°; C3-C4-N5-H20 -172°; C2-C3-C6-C7 60°; C3-C6-C7-C8 58°", "energy_above_the_lowest_kj_per_mol": 3.61}
{"conformer": "3", "shape": "C1-C2-C3-C4 117°; C2-C3-C4-N5 63°; C3-C4-N5-H20 76°; C2-C3-C6-C7 65°; C3-C6-C7-C8 71°", "energy_above_the_lowest_kj_per_mol": 5.10}
{"conformer": "4", "shape": "C1-C2-C3-C4 5°; C2-C3-C4-N5 -177°; C3-C4-N5-H20 58°; C2-C3-C6-C7 -77°; C3-C6-C7-C8 68°; hydrogen bond N5-H···O13 2.25 Å", "energy_above_the_lowest_kj_per_mol": 5.61}
{"conformer": "5", "shape": "C1-C2-C3-C4 125°; C2-C3-C4-N5 66°; C3-C4-N5-H20 79°; C2-C3-C6-C7 -177°; C3-C6-C7-C8 172°", "energy_above_the_lowest_kj_per_mol": 6.64}

Nc1ccc([C@@H]2C[C@@H]2B(O)O)cc1:

{"conformer": "1", "shape": "H14-N1-C2-C3 -157°; C4-C5-C6-C7 150°; C7-C8-B9-O10 -47°; C8-B9-O10-H22 -10°; C8-B9-O11-H23 -179°", "energy_above_the_lowest_kj_per_mol": 0.00}
{"conformer": "2", "shape": "H14-N1-C2-C3 -27°; C4-C5-C6-C7 -3°; C7-C8-B9-O10 -6°; C8-B9-O10-H22 -176°; C8-B9-O11-H23 2°", "energy_above_the_lowest_kj_per_mol": 9.72}
{"conformer": "3", "shape": "H14-N1-C2-C3 26°; C4-C5-C6-C7 146°; C7-C8-B9-O10 127°; C8-B9-O10-H22 -1°; C8-B9-O11-H23 -9°", "energy_above_the_lowest_kj_per_mol": 10.04}
{"conformer": "4", "shape": "H14-N1-C2-C3 156°; C4-C5-C6-C7 141°; C7-C8-B9-O10 175°; C8-B9-O10-H22 -179°; C8-B9-O11-H23 -173°", "energy_above_the_lowest_kj_per_mol": 19.01}
{"conformer": "5", "shape": "H14-N1-C2-C3 156°; C4-C5-C6-C7 -33°; C7-C8-B9-O10 171°; C8-B9-O10-H22 -180°; C8-B9-O11-H23 -174°", "energy_above_the_lowest_kj_per_mol": 19.75}

Nc1ccc([C@@H]2C[C@H]2B(O)O)cc1:

{"conformer": "1", "shape": "H14-N1-C2-C3 -27°; C4-C5-C6-C7 -148°; C7-C8-B9-O10 -153°; C8-B9-O10-H22 0°; C8-B9-O11-H23 179°", "energy_above_the_lowest_kj_per_mol": 0.00}
{"conformer": "2", "shape": "H14-N1-C2-C3 -156°; C4-C5-C6-C7 127°; C7-C8-B9-O10 32°; C8-B9-O10-H22 179°; C8-B9-O11-H23 1°", "energy_above_the_lowest_kj_per_mol": 3.31}
{"conformer": "3", "shape": "H14-N1-C2-C3 27°; C4-C5-C6-C7 137°; C7-C8-B9-O10 34°; C8-B9-O10-H22 0°; C8-B9-O11-H23 1°", "energy_above_the_lowest_kj_per_mol": 14.74}
{"conformer": "4", "shape": "H14-N1-C2-C3 27°; C4-C5-C6-C7 130°; C7-C8-B9-O10 33°; C8-B9-O10-H22 179°; C8-B9-O11-H23 -180°", "energy_above_the_lowest_kj_per_mol": 15.07}
{"conformer": "5", "shape": "H14-N1-C2-C3 155°; C4-C5-C6-C7 113°; C7-C8-B9-O10 31°; C8-B9-O10-H22 179°; C8-B9-O11-H23 180°", "energy_above_the_lowest_kj_per_mol": 15.23}

Clc1ccc(/C=C/CC2CC2)cc1:

{"conformer": "1", "shape": "C4-C5-C6-C7 171°; C6-C7-C8-C9 121°; C7-C8-C9-C10 83°", "energy_above_the_lowest_kj_per_mol": 0.00}
{"conformer": "2", "shape": "C4-C5-C6-C7 167°; C6-C7-C8-C9 -122°; C7-C8-C9-C10 -153°", "energy_above_the_lowest_kj_per_mol": 0.04}
{"conformer": "3", "shape": "C4-C5-C6-C7 165°; C6-C7-C8-C9 -4°; C7-C8-C9-C10 84°", "energy_above_the_lowest_kj_per_mol": 0.71}
{"conformer": "4", "shape": "C4-C5-C6-C7 168°; C6-C7-C8-C9 -119°; C7-C8-C9-C10 81°", "energy_above_the_lowest_kj_per_mol": 1.48}
{"conformer": "5", "shape": "C4-C5-C6-C7 164°; C6-C7-C8-C9 113°; C7-C8-C9-C10 -153°", "energy_above_the_lowest_kj_per_mol": 1.67}

S[C@@H](Cl)CCC1CCC1:

{"conformer": "1", "shape": "H10-S1-C2-Cl3 60°; S1-C2-C4-C5 174°; C2-C4-C5-C6 -178°; C4-C5-C6-C7 173°", "energy_above_the_lowest_kj_per_mol": 0.00}
{"conformer": "2", "shape": "H10-S1-C2-Cl3 -73°; S1-C2-C4-C5 176°; C2-C4-C5-C6 -58°; C4-C5-C6-C7 -167°", "energy_above_the_lowest_kj_per_mol": 0.17}
{"conformer": "3", "shape": "H10-S1-C2-Cl3 -71°; S1-C2-C4-C5 173°; C2-C4-C5-C6 -174°; C4-C5-C6-C7 68°", "energy_above_the_lowest_kj_per_mol": 0.51}
{"conformer": "4", "shape": "H10-S1-C2-Cl3 59°; S1-C2-C4-C5 61°; C2-C4-C5-C6 59°; C4-C5-C6-C7 62°", "energy_above_the_lowest_kj_per_mol": 1.19}
{"conformer": "5", "shape": "H10-S1-C2-Cl3 -69°; S1-C2-C4-C5 64°; C2-C4-C5-C6 176°; C4-C5-C6-C7 -173°", "energy_above_the_lowest_kj_per_mol": 1.31}